## Clusters of 4 molecules of ammonia (±0.005 eV), computed

| hydrogen bonds | shape | relative energy (eV) |
| --- | --- | --- |
| 4 | flattened | 0.00 |
| 4 | flattened | 0.00 |
| 5 | round | 0.07 |
| 5 | round | 0.09 |
| 4 | long | 0.13 |
| 4 | long | 0.13 |
| 3 | compact | 0.17 |
| 3 | long | 0.29 |

Lowest (Å):
N -0.191 -1.280 -1.580
N -1.837 -0.933 1.107
N 0.536 0.843 2.230
N 1.567 1.219 -0.742
H -0.802 -1.254 -0.764
H -0.786 -1.258 -2.398
H 0.259 -2.186 -1.582
H -1.134 -0.359 1.573
H -2.687 -0.386 1.071
H -2.031 -1.716 1.717
H 0.950 1.045 1.321
H 0.373 1.731 2.687
H 1.243 0.370 2.777
H 1.249 2.039 -1.243
H 2.541 1.098 -0.986
H 1.060 0.421 -1.124